# Computed conformers (isolated molecules, atoms numbered as in the SMILES, hydrogens last, ±0.1 kcal/mol)

## CC(C)c1cccc(/C=C/CC(=O)O)c1

{"conformer": "1", "shape": "C1-C2-C4-C5 122°; C7-C8-C9-C10 -162°; C9-C10-C11-C12 130°; C10-C11-C12-O13 15°; C11-C12-O14-H30 -178°", "relative_energy_kcal_per_mol": 0.00}
{"conformer": "2", "shape": "C1-C2-C4-C5 -61°; C7-C8-C9-C10 -163°; C9-C10-C11-C12 130°; C10-C11-C12-O13 16°; C11-C12-O14-H30 -178°", "relative_energy_kcal_per_mol": 0.00}
{"conformer": "3", "shape": "C1-C2-C4-C5 120°; C7-C8-C9-C10 17°; C9-C10-C11-C12 130°; C10-C11-C12-O13 16°; C11-C12-O14-H30 -178°", "relative_energy_kcal_per_mol": 0.08}
{"conformer": "4", "shape": "C1-C2-C4-C5 63°; C7-C8-C9-C10 18°; C9-C10-C11-C12 132°; C10-C11-C12-O13 14°; C11-C12-O14-H30 -178°", "relative_energy_kcal_per_mol": 0.12}
{"conformer": "5", "shape": "C1-C2-C4-C5 65°; C7-C8-C9-C10 -9°; C9-C10-C11-C12 119°; C10-C11-C12-O13 -123°; C11-C12-O14-H30 -180°", "relative_energy_kcal_per_mol": 0.41}

## O=C(O)Cc1cccnc1F

{"conformer": "1", "shape": "O1-C2-O3-H12 0°; O1-C2-C4-C5 -9°; C2-C4-C5-C6 106°", "relative_energy_kcal_per_mol": 0.00}
{"conformer": "2", "shape": "O1-C2-O3-H12 -1°; O1-C2-C4-C5 153°; C2-C4-C5-C6 118°", "relative_energy_kcal_per_mol": 0.76}
{"conformer": "3", "shape": "O1-C2-O3-H12 -179°; O1-C2-C4-C5 110°; C2-C4-C5-C6 -97°", "relative_energy_kcal_per_mol": 3.23}
{"conformer": "4", "shape": "O1-C2-O3-H12 -179°; O1-C2-C4-C5 167°; C2-C4-C5-C6 102°", "relative_energy_kcal_per_mol": 5.07}
{"conformer": "5", "shape": "O1-C2-O3-H12 178°; O1-C2-C4-C5 -9°; C2-C4-C5-C6 96°", "relative_energy_kcal_per_mol": 5.37}

17
O=C(O)Cc1cccnc1F conformer 1, 0.00 kcal/mol
O -0.6348 -1.1431 -2.1131
C -0.0668 -0.0984 -2.2718
O 0.1437 0.4520 -3.4839
C 0.5269 0.7643 -1.1828
C 0.1519 0.2947 0.1859
C 1.0270 -0.3556 1.0389
C 0.5852 -0.7794 2.2906
C -0.7291 -0.5316 2.6430
N -1.5964 0.1005 1.8375
C -1.1421 0.4748 0.6747
F -2.0127 1.1024 -0.1228
H -0.2421 -0.1534 -4.1293
H 0.2032 1.7895 -1.3578
H 1.6097 0.7483 -1.3104
H 2.0476 -0.5317 0.7264
H 1.2470 -1.2902 2.9729
H -1.1183 -0.8431 3.6021

17
O=C(O)Cc1cccnc1F conformer 2, 0.76 kcal/mol
O 2.8819 0.0853 2.0861
C 1.7924 0.2425 1.6078
O 0.6588 0.2128 2.3334
C 1.5361 0.5432 0.1480
C 0.2024 0.0934 -0.3660
C -0.7640 0.9560 -0.8545
C -1.9777 0.4467 -1.3127
C -2.1798 -0.9204 -1.2618
N -1.2604 -1.7790 -0.7939
C -0.1407 -1.2591 -0.3772
F 0.7701 -2.1180 0.0938
H 0.9250 0.0290 3.2434
H 1.6267 1.6241 0.0310
H 2.3536 0.0863 -0.4057
H -0.5710 2.0203 -0.8729
H -2.7476 1.0983 -1.6966
H -3.1060 -1.3613 -1.6022

17
O=C(O)Cc1cccnc1F conformer 3, 3.23 kcal/mol
O 1.1029 -3.0994 -0.2933
C 1.2396 -2.0679 0.2979
O 1.2109 -2.0337 1.6439
C 1.4403 -0.7276 -0.3950
C 0.2406 0.1657 -0.2416
C -0.7480 0.2701 -1.2102
C -1.8406 1.1047 -0.9949
C -1.9086 1.8150 0.1916
N -0.9698 1.7298 1.1453
C 0.0294 0.9331 0.9012
F 0.9575 0.8450 1.8797
H 1.3250 -1.1308 1.9616
H 1.6125 -0.9390 -1.4459
H 2.3255 -0.2412 0.0154
H -0.6586 -0.3012 -2.1240
H -2.6217 1.2011 -1.7331
H -2.7368 2.4763 0.4015

17
O=C(O)Cc1cccnc1F conformer 4, 5.07 kcal/mol
O -2.3746 -2.7626 0.5494
C -1.4991 -1.9505 0.5981
O -0.8558 -1.6972 1.7554
C -1.0252 -1.1931 -0.6399
C -0.1444 -0.0064 -0.3897
C 1.2352 -0.0319 -0.5508
C 1.9872 1.1089 -0.2822
C 1.3246 2.2487 0.1401
N -0.0050 2.3036 0.3049
C -0.6724 1.2126 0.0458
F -1.9929 1.2769 0.2214
H -0.1964 -1.0080 1.6193
H -1.9244 -0.9105 -1.1822
H -0.4949 -1.9226 -1.2527
H 1.7145 -0.9405 -0.8908
H 3.0595 1.1130 -0.4039
H 1.8643 3.1596 0.3579

## CS[C@@H]1C(=O)N[C@@H]1[C@H]1CO1

{"conformer": "1", "shape": "C1-S2-C3-C4 -74°; N6-C7-C8-C9 -25°", "relative_energy_kcal_per_mol": 0.00}
{"conformer": "2", "shape": "C1-S2-C3-C4 180°; N6-C7-C8-C9 103°", "relative_energy_kcal_per_mol": 0.85}
{"conformer": "3", "shape": "C1-S2-C3-C4 -70°; N6-C7-C8-C9 98°", "relative_energy_kcal_per_mol": 1.55}
{"conformer": "4", "shape": "C1-S2-C3-C4 30°; N6-C7-C8-C9 -143°", "relative_energy_kcal_per_mol": 3.72}
{"conformer": "5", "shape": "C1-S2-C3-C4 -82°; N6-C7-C8-C9 -149°", "relative_energy_kcal_per_mol": 4.97}

19
CS[C@@H]1C(=O)N[C@@H]1[C@H]1CO1 conformer 1, 0.00 kcal/mol
C 2.9075 0.7662 -0.2207
S 1.3958 0.6095 0.7504
C 0.6553 -0.7288 -0.1913
C 0.0736 -0.3310 -1.5639
O 0.5155 0.1402 -2.5767
N -1.1786 -0.7187 -1.1771
C -0.8118 -1.0992 0.1815
C -1.4839 -0.2963 1.2576
C -1.9828 1.0508 1.0170
O -2.8794 -0.0712 1.0449
H 3.4987 -0.1448 -0.1566
H 3.4713 1.5896 0.2099
H 2.6643 0.9870 -1.2562
H 1.3289 -1.5829 -0.2382
H -2.0776 -0.6581 -1.6264
H -0.9484 -2.1631 0.3786
H -1.2251 -0.5790 2.2723
H -2.0788 1.7310 1.8522
H -1.8446 1.4989 0.0425

19
CS[C@@H]1C(=O)N[C@@H]1[C@H]1CO1 conformer 2, 0.85 kcal/mol
C 1.6012 0.8368 -1.9821
S -0.1539 1.2098 -1.7956
C -0.6956 -0.3511 -1.1165
C -2.2075 -0.4082 -0.8078
O -3.2175 -0.3018 -1.4431
N -1.9563 -0.6534 0.5172
C -0.4984 -0.6594 0.4063
C 0.1839 0.3757 1.2420
C 0.8473 -0.0002 2.4903
O 1.6055 0.2455 1.3026
H 2.0587 1.7146 -2.4322
H 2.0644 0.6427 -1.0186
H 1.7362 -0.0134 -2.6478
H -0.3788 -1.1733 -1.7572
H -2.5762 -0.9253 1.2620
H -0.0411 -1.6350 0.5813
H -0.1730 1.3913 1.1204
H 0.9716 0.7398 3.2693
H 0.8295 -1.0351 2.8095

19
CS[C@@H]1C(=O)N[C@@H]1[C@H]1CO1 conformer 3, 1.55 kcal/mol
C 3.0296 0.9922 0.4778
S 1.4348 1.1505 -0.3504
C 0.4774 0.1412 0.7854
C 0.7811 -1.3685 0.7432
O 1.7328 -2.0612 0.9828
N -0.4896 -1.6415 0.3157
C -0.9550 -0.2539 0.3122
C -1.4237 0.2297 -1.0254
C -2.8538 0.2379 -1.3328
O -2.1666 1.4453 -0.9981
H 3.0022 1.4724 1.4536
H 3.2995 -0.0550 0.5792
H 3.7556 1.5007 -0.1512
H 0.5052 0.5572 1.7914
H -0.9622 -2.5137 0.1448
H -1.7196 -0.0384 1.0600
H -0.7143 0.1446 -1.8410
H -3.1761 0.1670 -2.3629
H -3.5575 -0.1063 -0.5844

19
CS[C@@H]1C(=O)N[C@@H]1[C@H]1CO1 conformer 4, 3.72 kcal/mol
C -1.7141 -1.6638 -0.0700
S -1.3209 -0.5590 -1.4391
C 0.4342 -0.2880 -1.2249
C 1.2682 -1.4136 -0.5813
O 1.4384 -2.5817 -0.7939
N 1.7785 -0.5508 0.3525
C 1.1187 0.6525 -0.1679
C 0.3827 1.4526 0.8636
C -0.8884 2.1293 0.6141
O -0.8203 0.9441 1.4187
H -2.7640 -1.9177 -0.1983
H -1.1155 -2.5686 -0.1376
H -1.5724 -1.1636 0.8821
H 0.8143 -0.0630 -2.2208
H 2.5929 -0.6567 0.9355
H 1.8226 1.3297 -0.6618
H 1.0440 1.8948 1.6047
H -1.1155 3.0346 1.1613
H -1.3834 1.9891 -0.3369